Computed geometry and vibrations (gas phase, Å, at the energy minimum)

C1CC[C@@H]2COCCCS[C@@H]2CC1, C11H20OS

Vibrational wavenumbers, cm⁻¹: 82, 96, 132, 182, 192, 219, 225, 262, 277, 307, 330, 343, 394, 402, 418, 485, 524, 548, 589, 658, 685, 789, 813, 825, 848, 866, 887, 895, 908, 972, 979, 994, 1004, 1039, 1059, 1078, 1087, 1102, 1113, 1138, 1155, 1167, 1188, 1218, 1234, 1237, 1245, 1260, 1282, 1294, 1309, 1313, 1320, 1327, 1343, 1373, 1378, 1381, 1390, 1395, 1396, 1406, 1410, 1425, 1456, 1487, 1488, 1491, 1493, 1502, 1507, 1510, 1521, 2998, 3005, 3012, 3015, 3016, 3019, 3022, 3029, 3036, 3048, 3059, 3062, 3066, 3067, 3071, 3074, 3079, 3088, 3098, 3104
Zero-point energy: 8.159 eV
Entropy at 298.15 K (vibrations below 60 cm^-1 counted as 60): 451.4 J/(mol K)
Rotational constants (GHz): 1.316, 0.480, 0.405

33
C11H20OS
H -0.13 -1.02 3.64
H -0.02 -1.66 -0.26
H -0.23 0.87 -4.04
H -1.07 3.51 -1.60
C -1.53 -1.41 2.08
H 1.90 -0.98 -1.54
C -0.85 0.24 0.19
H -1.57 0.03 -0.60
H -2.39 -1.51 2.75
H 1.64 0.71 -1.08
C 0.52 0.95 -3.25
C 0.38 -0.66 -0.05
H -1.00 0.65 2.30
H -1.63 1.90 -2.03
S -0.50 2.03 0.08
H 1.83 -2.10 2.76
H -2.52 0.43 1.49
C -1.51 0.03 1.56
H 1.34 0.17 1.69
C 0.43 2.33 -2.60
H -0.47 -2.72 3.41
H 1.50 0.81 -3.71
C -0.77 2.47 -1.66
O 0.23 -0.11 -2.36
H 0.93 -2.84 1.46
H 0.34 3.06 -3.40
C 1.00 -1.94 2.07
H 2.35 -0.91 0.77
C 1.14 -0.24 -1.29
C -0.28 -1.79 2.88
C 1.33 -0.77 1.14
H -1.70 -2.12 1.26
H 1.34 2.58 -2.05

C1CC[C@@H]2COCCCS[C@H]2CC1, C11H20OS

Vibrational wavenumbers, cm⁻¹: 63, 85, 133, 164, 206, 218, 234, 265, 280, 320, 334, 346, 375, 403, 419, 476, 552, 587, 604, 691, 733, 753, 766, 807, 820, 858, 885, 898, 911, 948, 986, 1009, 1013, 1037, 1054, 1079, 1087, 1090, 1111, 1148, 1158, 1166, 1175, 1204, 1227, 1247, 1253, 1260, 1276, 1298, 1306, 1309, 1323, 1328, 1339, 1371, 1376, 1380, 1385, 1395, 1397, 1409, 1411, 1427, 1460, 1482, 1483, 1495, 1496, 1502, 1510, 1522, 1524, 2991, 3020, 3023, 3028, 3034, 3036, 3036, 3041, 3052, 3054, 3061, 3066, 3066, 3073, 3076, 3079, 3083, 3091, 3094, 3122
Zero-point energy: 8.169 eV
Entropy at 298.15 K (vibrations below 60 cm^-1 counted as 60): 453.3 J/(mol K)
Rotational constants (GHz): 1.159, 0.562, 0.438

33
C11H20OS
C 0.04 -0.31 2.16
S -0.19 -0.38 -1.93
O 0.32 2.53 -0.30
H -2.57 -1.29 -0.58
H 1.26 2.07 1.49
H -0.98 -0.11 2.49
H 1.74 1.78 -3.20
C -0.30 1.26 -2.72
H -1.18 1.75 -2.30
H -2.20 -1.00 1.11
C 1.42 2.26 -1.15
H -0.34 -2.30 2.94
C 0.35 -1.82 2.24
H 0.62 -3.60 1.07
C 0.30 -2.57 0.91
C 0.36 1.82 0.92
H -1.50 0.81 -0.38
C 0.93 2.15 -2.58
H -0.94 -3.00 -0.79
H 0.66 3.14 -2.96
H -0.50 2.19 1.49
C -0.85 -0.06 -0.26
H 0.68 0.21 2.87
H -0.50 1.06 -3.77
H 1.20 -0.07 0.40
H 1.90 1.32 -0.87
C -1.75 -1.23 0.14
H 1.03 -2.14 0.22
H 2.16 3.06 -1.05
C 0.25 0.30 0.77
H -1.73 -3.28 0.75
C -1.07 -2.60 0.22
H 1.35 -1.95 2.65

C1CC[C@@H]2COCO[C@@H]2SC1, C8H14O2S

Vibrational wavenumbers, cm⁻¹: 111, 124, 185, 222, 234, 258, 329, 340, 378, 433, 474, 480, 508, 548, 650, 684, 757, 792, 834, 875, 920, 943, 972, 986, 1002, 1027, 1077, 1081, 1087, 1122, 1137, 1158, 1198, 1218, 1220, 1260, 1265, 1285, 1302, 1320, 1336, 1338, 1363, 1381, 1387, 1399, 1400, 1414, 1440, 1466, 1482, 1493, 1501, 1504, 1525, 2973, 2991, 3020, 3023, 3029, 3031, 3038, 3067, 3074, 3077, 3085, 3102, 3110, 3156
Zero-point energy: 5.951 eV
Entropy at 298.15 K (vibrations below 60 cm^-1 counted as 60): 400.4 J/(mol K)
Rotational constants (GHz): 1.723, 0.797, 0.627

25
C8H14O2S
H -0.57 1.43 -1.38
S 1.04 -0.39 1.46
H -2.40 -1.84 1.86
C -0.86 -0.68 -1.05
O 1.31 2.07 0.40
O 2.08 1.57 -1.74
H -1.06 -2.54 0.96
H -2.36 0.15 0.29
C 0.40 1.00 0.44
C 2.43 1.80 -0.41
H -2.78 -1.39 -0.42
H -1.32 -0.69 -2.04
H 3.05 2.68 -0.38
C -1.95 -0.83 0.02
H -1.00 0.03 2.61
H -0.47 1.38 0.99
C 1.25 0.42 -1.82
C -0.54 -0.87 2.20
H -0.28 -1.51 3.03
C -1.51 -1.59 1.27
H -0.20 -1.55 -1.00
C -0.01 0.59 -0.97
H 0.99 0.29 -2.87
H 1.80 -0.46 -1.47
H 2.96 0.92 -0.01

C1CC[C@@H]2COCO[C@H]2SC1, C8H14O2S

Vibrational wavenumbers, cm⁻¹: 82, 119, 193, 218, 258, 296, 327, 336, 373, 403, 416, 478, 505, 521, 662, 683, 798, 811, 852, 869, 927, 956, 977, 988, 1003, 1030, 1067, 1077, 1108, 1114, 1129, 1162, 1186, 1208, 1223, 1253, 1262, 1287, 1301, 1315, 1333, 1339, 1355, 1383, 1391, 1394, 1404, 1407, 1435, 1470, 1482, 1491, 1499, 1504, 1518, 2955, 2969, 2977, 3017, 3021, 3026, 3052, 3058, 3064, 3068, 3079, 3108, 3109, 3157
Zero-point energy: 5.941 eV
Entropy at 298.15 K (vibrations below 60 cm^-1 counted as 60): 403.3 J/(mol K)
Rotational constants (GHz): 1.608, 0.788, 0.584

25
C8H14O2S
C 0.27 2.61 0.29
H -2.11 -1.63 -0.87
C -1.20 0.52 0.66
H -1.35 1.92 -0.94
H -1.39 -2.24 0.63
H -1.84 2.57 0.61
H 0.23 3.59 -0.20
H -0.23 -0.10 -1.17
H 1.30 1.49 -1.29
C 0.95 -0.87 0.41
C -0.41 -0.50 -0.17
H 0.70 -3.40 0.43
O -0.43 -2.72 -1.14
H 2.33 2.52 -0.32
C 0.82 -2.96 -0.57
C 1.47 1.85 -0.28
S 2.06 0.50 0.78
H 0.80 -1.36 1.38
C -1.09 1.94 0.12
H 1.36 -3.63 -1.23
H 0.46 2.80 1.35
H -2.25 0.23 0.65
O 1.59 -1.79 -0.46
H -0.87 0.48 1.70
C -1.17 -1.81 -0.35

C1CC[C@@H]2CS[C@@H]3CCCC[C@@]23OC1, C12H20OS

Vibrational wavenumbers, cm⁻¹: 85, 127, 140, 156, 190, 212, 258, 281, 292, 328, 361, 375, 401, 438, 451, 475, 516, 572, 584, 633, 693, 756, 770, 792, 815, 825, 858, 878, 915, 924, 932, 956, 974, 985, 995, 1020, 1066, 1077, 1093, 1095, 1106, 1109, 1139, 1158, 1175, 1183, 1195, 1223, 1228, 1253, 1259, 1284, 1296, 1298, 1310, 1320, 1348, 1356, 1366, 1374, 1378, 1382, 1386, 1394, 1398, 1406, 1415, 1479, 1486, 1489, 1491, 1496, 1498, 1504, 1511, 1518, 3016, 3017, 3024, 3027, 3031, 3034, 3039, 3042, 3046, 3052, 3062, 3073, 3076, 3077, 3078, 3085, 3090, 3092, 3110, 3131
Zero-point energy: 8.351 eV
Entropy at 298.15 K (vibrations below 60 cm^-1 counted as 60): 448.3 J/(mol K)
Rotational constants (GHz): 0.914, 0.602, 0.461

34
C12H20OS
H -1.66 -2.42 -0.90
C -1.30 0.79 0.05
H 0.57 -2.80 0.16
H 2.12 -0.11 -1.96
C 2.09 0.93 -1.65
H 4.03 0.87 -0.68
H -2.96 0.62 1.39
H -1.31 1.85 0.32
H 0.75 0.19 2.02
C -0.06 -1.95 0.40
C -1.52 -2.33 0.18
H 2.63 -0.64 0.66
H -2.95 -1.82 1.71
H -3.41 -1.32 0.12
C 0.67 1.29 -1.24
C 1.06 0.74 1.13
H -2.76 1.29 -1.48
H 3.04 2.25 -0.24
H -1.66 -3.34 0.59
H -1.47 0.00 2.04
H 0.67 2.32 -0.88
C 3.01 1.17 -0.44
C -2.56 -1.38 0.79
C -2.08 0.03 1.13
H 0.94 1.80 1.37
C -1.89 0.66 -1.36
S -0.59 1.16 -2.54
H 3.15 0.71 1.66
H 2.41 1.55 -2.49
C 2.53 0.44 0.81
H 0.13 -1.68 1.44
C 0.18 0.42 -0.07
O 0.36 -0.93 -0.49
H -2.17 -0.37 -1.57

C1CC[C@@H]2CS[C@@H]3CCCC[C@]23OC1, C12H20OS

Vibrational wavenumbers, cm⁻¹: 62, 111, 151, 165, 203, 248, 265, 271, 312, 330, 351, 391, 404, 436, 469, 486, 493, 536, 564, 610, 701, 727, 748, 803, 831, 844, 862, 875, 909, 914, 936, 958, 966, 993, 1010, 1041, 1065, 1070, 1080, 1104, 1114, 1127, 1144, 1154, 1158, 1174, 1185, 1206, 1236, 1245, 1268, 1271, 1292, 1306, 1314, 1328, 1348, 1351, 1368, 1378, 1386, 1394, 1396, 1402, 1405, 1409, 1414, 1473, 1476, 1483, 1492, 1493, 1500, 1504, 1506, 1515, 3005, 3015, 3022, 3026, 3026, 3033, 3037, 3040, 3041, 3052, 3062, 3067, 3074, 3074, 3081, 3082, 3089, 3091, 3106, 3118
Zero-point energy: 8.347 eV
Entropy at 298.15 K (vibrations below 60 cm^-1 counted as 60): 449.6 J/(mol K)
Rotational constants (GHz): 0.974, 0.551, 0.445

34
C12H20OS
H 0.39 -3.08 0.08
H -0.01 -3.33 1.77
H -1.78 1.56 2.35
C -0.89 1.06 1.99
H -1.01 3.07 0.32
H 0.45 2.41 -0.38
C 2.37 -1.19 0.47
C 0.41 -2.61 1.07
C -0.51 -1.39 0.99
C -0.85 1.17 -2.60
H 1.56 0.47 1.53
H 1.88 -1.87 2.45
H -1.94 -0.44 -1.61
H -0.01 1.60 2.35
C 1.84 -2.25 1.43
O 0.10 -0.62 -1.22
H -1.15 3.23 -2.11
C -0.97 -0.26 -2.08
H 2.37 -1.59 -0.55
C 0.05 -0.23 0.15
C -1.31 2.26 -1.64
H 2.46 -3.15 1.39
H -1.46 -1.69 0.54
S -0.86 -0.66 2.63
H 0.19 1.33 -2.88
C 1.51 0.06 0.52
H -0.88 -0.95 -2.92
H -1.44 1.24 -3.52
C -0.89 0.94 0.47
H -1.90 0.60 0.20
H 3.40 -0.93 0.72
H -2.39 2.16 -1.48
C -0.63 2.24 -0.27
H 1.89 0.82 -0.16